Bond strengths (computed, gas phase, 298.15 K, some bonds left out, ±0.6 kcal/mol):

C=COC(=O)CC(COC(F)(F)F)c1nc(B(O)O)no1:

| bond | radicals formed | bond dissociation enthalpy (kcal/mol) |
| --- | --- | --- |
| C-C | [CH2]C(=O)OC=C + OB(O)c1noc([CH]COC(F)(F)F)n1 | 76.0 |
| C-O | C=C[O] + O=[C]CC(COC(F)(F)F)c1nc(B(O)O)no1 | 77.7 |
| C-C | C=COC(=O)C[CH]c1nc(B(O)O)no1 + [CH2]OC(F)(F)F | 78.2 |
| C-C | C=CO[C]=O + [CH2]C(COC(F)(F)F)c1nc(B(O)O)no1 | 93.7 |
| C-H | C=COC(=O)[CH]C(COC(F)(F)F)c1nc(B(O)O)no1 + hydrogen atom ([H]) | 96.0 |
| C-O | [CH2]C(CC(=O)OC=C)c1nc(B(O)O)no1 + [O]C(F)(F)F | 97.8 |
| C-H | C=COC(=O)CC([CH]OC(F)(F)F)c1nc(B(O)O)no1 + hydrogen atom ([H]) | 99.5 |
| C-O | vinyl radical ([CH]=C) + [O]C(=O)CC(COC(F)(F)F)c1nc(B(O)O)no1 | 102.3 |
| C-O | C=COC(=O)CC(C[O])c1nc(B(O)O)no1 + F[C](F)F | 104.1 |
| C-C | C=COC(=O)C[CH]COC(F)(F)F + OB(O)c1n[c]on1 | 111.7 |
| C-H | C=[C]OC(=O)CC(COC(F)(F)F)c1nc(B(O)O)no1 + hydrogen atom ([H]) | 113.5 |
| C-H | [CH]=COC(=O)CC(COC(F)(F)F)c1nc(B(O)O)no1 + hydrogen atom ([H]) | 114.9 |
| O-H | C=COC(=O)CC(COC(F)(F)F)c1nc(B([O])O)no1 + hydrogen atom ([H]) | 118.8 |
| C-B | C=COC(=O)CC(COC(F)(F)F)c1n[c]no1 + O[B]O | 124.2 |
| C-F | C=COC(=O)CC(CO[C](F)F)c1nc(B(O)O)no1 + fluorine atom ([F]) | 128.4 |
| B-O | C=COC(=O)CC(COC(F)(F)F)c1nc([B]O)no1 + hydroxyl radical ([OH]) | 152.8 |

C=COC(=O)ON=C(C)c1nnsn1:

| bond | radicals formed | bond dissociation enthalpy (kcal/mol) |
| --- | --- | --- |
| N-O | C=COC([O])=O + CC(=[N])c1nnsn1 | 52.3 |
| C-O | C=CO[C]=O + CC(=N[O])c1nnsn1 | 72.7 |
| C-O | C=C[O] + CC(=NO[C]=O)c1nnsn1 | 76.3 |
| C-H | [CH2]C(=NOC(=O)OC=C)c1nnsn1 + hydrogen atom ([H]) | 90.3 |
| C-O | vinyl radical ([CH]=C) + CC(=NOC([O])=O)c1nnsn1 | 100.2 |
| C-C | C=COC(=O)ON=[C]c1nnsn1 + methyl radical ([CH3]) | 101.1 |
| C-H | C=[C]OC(=O)ON=C(C)c1nnsn1 + hydrogen atom ([H]) | 113.8 |
| C-H | [CH]=COC(=O)ON=C(C)c1nnsn1 + hydrogen atom ([H]) | 114.6 |

C=COC(=O)c1cnnn1C(=O)OC:

| bond | radicals formed | bond dissociation enthalpy (kcal/mol) |
| --- | --- | --- |
| C-O | C=C[O] + COC(=O)n1nncc1[C]=O | 75.1 |
| C-O | C=COC(=O)c1cnnn1C([O])=O + methyl radical ([CH3]) | 91.0 |
| C-N | C=COC(=O)C1=CN=N[N]1 + CO[C]=O | 94.8 |
| C-O | C=COC(=O)c1cnnn1[C]=O + methoxy radical (C[O]) | 100.5 |
| C-H | [CH2]OC(=O)n1nncc1C(=O)OC=C + hydrogen atom ([H]) | 100.8 |
| C-O | vinyl radical ([CH]=C) + COC(=O)n1nncc1C([O])=O | 102.4 |
| C-C | C=CO[C]=O + COC(=O)n1[c]cnn1 | 109.5 |
| C-H | C=[C]OC(=O)c1cnnn1C(=O)OC + hydrogen atom ([H]) | 113.5 |
| C-H | [CH]=COC(=O)c1cnnn1C(=O)OC + hydrogen atom ([H]) | 114.5 |
| C-H | C=COC(=O)c1[c]nnn1C(=O)OC + hydrogen atom ([H]) | 120.8 |

C=COC(=O)c1ncccc1C(F)(F)F:

| bond | radicals formed | bond dissociation enthalpy (kcal/mol) |
| --- | --- | --- |
| C-O | C=C[O] + O=[C]c1ncccc1C(F)(F)F | 74.8 |
| C-C | C=CO[C]=O + FC(F)(F)c1[c]nccc1 | 95.2 |
| C-O | vinyl radical ([CH]=C) + [O]C(=O)c1ncccc1C(F)(F)F | 101.1 |
| C-C | C=COC(=O)c1[c]cccn1 + F[C](F)F | 105.6 |
| C-H | C=COC(=O)c1n[c]ccc1C(F)(F)F + hydrogen atom ([H]) | 108.4 |
| C-H | C=[C]OC(=O)c1ncccc1C(F)(F)F + hydrogen atom ([H]) | 113.3 |
| C-H | C=COC(=O)c1ncc[c]c1C(F)(F)F + hydrogen atom ([H]) | 113.9 |
| C-H | C=COC(=O)c1nc[c]cc1C(F)(F)F + hydrogen atom ([H]) | 114.1 |
| C-H | [CH]=COC(=O)c1ncccc1C(F)(F)F + hydrogen atom ([H]) | 114.4 |
| C-F | C=COC(=O)c1ncccc1[C](F)F + fluorine atom ([F]) | 118.4 |

C=COC(Cl)(OCOC)S(=O)(=O)c1n[nH]c(F)n1:

| bond | radicals formed | bond dissociation enthalpy (kcal/mol) |
| --- | --- | --- |
| C-S | C=CO[C](Cl)OCOC + O=[S](=O)c1n[nH]c(F)n1 | 60.9 |
| C-O | C=C[O] + COCO[C](Cl)S(=O)(=O)c1n[nH]c(F)n1 | 62.0 |
| C-Cl | C=CO[C](OCOC)S(=O)(=O)c1n[nH]c(F)n1 + chlorine atom ([Cl]) | 76.1 |
| C-S | C=COC(Cl)(OCOC)[S](=O)=O + Fc1n[c]n[nH]1 | 77.4 |
| C-O | C=COC(Cl)(OC[O])S(=O)(=O)c1n[nH]c(F)n1 + methyl radical ([CH3]) | 82.8 |
| C-O | C=CO[C](Cl)S(=O)(=O)c1n[nH]c(F)n1 + COC[O] | 85.4 |
| C-O | [CH2]OC(Cl)(OC=C)S(=O)(=O)c1n[nH]c(F)n1 + methoxy radical (C[O]) | 90.7 |
| C-H | [CH2]OCOC(Cl)(OC=C)S(=O)(=O)c1n[nH]c(F)n1 + hydrogen atom ([H]) | 98.8 |
| C-H | C=COC(Cl)(O[CH]OC)S(=O)(=O)c1n[nH]c(F)n1 + hydrogen atom ([H]) | 99.2 |
| N-H | C=COC(Cl)(OCOC)S(=O)(=O)C1=N[N]C(F)=N1 + hydrogen atom ([H]) | 105.6 |
| C-H | C=[C]OC(Cl)(OCOC)S(=O)(=O)c1n[nH]c(F)n1 + hydrogen atom ([H]) | 111.9 |
| C-H | [CH]=COC(Cl)(OCOC)S(=O)(=O)c1n[nH]c(F)n1 + hydrogen atom ([H]) | 114.6 |
| C-F | C=COC(Cl)(OCOC)S(=O)(=O)c1n[c][nH]n1 + fluorine atom ([F]) | 129.5 |